# Electron affinities of radicals (computed, gas phase, 298.15 K, machine-learned potential, ±0.5 kcal/mol)

radical              anion                 electron affinity (kcal/mol)
NC(=O)[C]1COC(N)C1   NC(=O)[C-]1COC(N)C1   37.4
O=C(O)[CH]N1CC1O     O=C(O)[CH-]N1CC1O     38.3
O=C(OCF)[C](O)Br     O=C(OCF)[C-](O)Br     43.8
Nc1cnc(C[O])nc1      Nc1cnc(C[O-])nc1      43.9
CC(C)[CH]C(=O)C=CO   CC(C)[CH-]C(=O)C=CO   50.5
[NH]c1cnc(CO)nc1     [NH-]c1cnc(CO)nc1     53.7
[S]c1cc(Cl)[nH]n1    [S-]c1cc(Cl)[nH]n1    55.8
NCC(O)C[S]           NCC(O)C[S-]           56.9
CC(C)CC(=O)C=C[O]    CC(C)CC(=O)C=C[O-]    67.8
[NH]C(=O)C1COC(N)C1  [NH-]C(=O)C1COC(N)C1  71.9
SC1=N[N]C(Cl)=C1     Sc1cc(Cl)[n-]n1       72.4
[O]C(=O)CN1CC1O      O=C([O-])CN1CC1O      92.5
CC(O)COP([O])(=O)O   CC(O)COP(=O)([O-])O   107.3